**Reaction energies (computed, gas phase, 298.15 K, ±0.5 kcal/mol)**

reaction	type	reaction enthalpy (kcal/mol)	Gibbs energy of reaction (kcal/mol)	log10 K
C=CNC(=O)NC + hydrogen bromide, Br = CNC(=O)NCCBr	addition of hydrogen bromide to the C=C bond	-14.8	-3.8	2.8
ClC=Cc1ccco1 + hydrogen, [H][H] = ClCCc1ccco1	hydrogenation of the C=C bond	-27.1	-18.9	13.8
C#CC1CCCC(C)N1 + chlorine, ClCl = C#CC1NC(C)CCC1Cl + hydrogen chloride, Cl	chlorination of a saturated carbon	-30.1	-29.7	21.8
CC(C)C1CCCN1 + chlorine, ClCl = CC(C)C1CCC(Cl)N1 + hydrogen chloride, Cl	chlorination of a saturated carbon	-36.9	-36.2	26.5
CC(=O)OCCO + methane, C = ethyl acetate, CCOC(C)=O + methanol, CO	exchange of groups with methane	5.8	3.2	-2.3
O=C1OCCC1CCO = O=CCC1CCOC1=O + hydrogen, [H][H]	loss of hydrogen from the alcohol	17.3	8.0	-5.9